Computed vibrations (isolated molecules, harmonic)

**C1C[C@H]2COC[C@H]2C1, C7H12O**

Frequencies (harmonic, cm-1): 93, 196, 286, 356, 395, 540, 562, 709, 720, 792, 854, 870, 921, 928, 949, 991, 994, 1021, 1030, 1047, 1057, 1134, 1174, 1189, 1205, 1212, 1238, 1281, 1296, 1301, 1316, 1336, 1346, 1358, 1359, 1377, 1399, 1491, 1496, 1511, 1512, 1522, 2992, 2994, 3034, 3035, 3040, 3070, 3083, 3098, 3100, 3108, 3108, 3111
Zero-point energy: 114.6 kcal/mol
Entropy at 298.15 K (vibrations below 60 cm^-1 counted as 60): 338.2 J/(mol K)
Rotational constants (GHz): 3.663, 2.025, 1.569

**C1C[C@H]2COC[C@@H]2C1, C7H12O**

Frequencies (harmonic, cm-1): 102, 154, 212, 295, 379, 482, 582, 604, 695, 766, 847, 888, 903, 919, 967, 974, 995, 1036, 1038, 1088, 1137, 1151, 1158, 1174, 1201, 1219, 1258, 1268, 1285, 1312, 1312, 1328, 1335, 1350, 1376, 1417, 1420, 1493, 1504, 1520, 1528, 1534, 2996, 3003, 3014, 3019, 3048, 3049, 3067, 3096, 3100, 3101, 3108, 3121
Zero-point energy: 114.3 kcal/mol
Entropy at 298.15 K (vibrations below 60 cm^-1 counted as 60): 339.0 J/(mol K)
Rotational constants (GHz): 4.088, 1.813, 1.355

**O=C(/C=C\S)OCBr, C4H5BrO2S**

Frequencies (harmonic, cm-1): 25, 76, 99, 159, 167, 282, 344, 356, 472, 517, 684, 692, 732, 805, 816, 933, 936, 980, 1027, 1052, 1201, 1241, 1245, 1328, 1423, 1507, 1623, 1735, 2658, 3112, 3181, 3188, 3218
Zero-point energy: 54.1 kcal/mol
Entropy at 298.15 K (vibrations below 60 cm^-1 counted as 60): 403.6 J/(mol K)
Rotational constants (GHz): 6.448, 0.328, 0.312

**CC#CCC(=O)/C=C/C(C)C, C10H14O**

Frequencies (harmonic, cm-1): 14, 29, 37, 70, 100, 124, 154, 199, 227, 237, 264, 285, 348, 369, 385, 425, 444, 507, 554, 646, 791, 830, 861, 894, 935, 956, 973, 977, 1007, 1057, 1058, 1133, 1154, 1169, 1195, 1209, 1270, 1299, 1319, 1333, 1348, 1376, 1401, 1420, 1420, 1472, 1492, 1493, 1494, 1497, 1509, 1517, 1694, 1738, 2321, 3031, 3032, 3046, 3048, 3048, 3104, 3110, 3116, 3119, 3121, 3121, 3124, 3141, 3170
Zero-point energy: 133.5 kcal/mol
Entropy at 298.15 K (vibrations below 60 cm^-1 counted as 60): 486.1 J/(mol K)
Rotational constants (GHz): 1.096, 0.692, 0.475